Enthalpies of homolysis (calculated, isolated molecules, 298.15 K, from a machine-learned potential, ±0.02 eV)

COc1ccncc1F:

| bond | radicals formed | enthalpy of homolysis (eV) |
| --- | --- | --- |
| C-F | COc1[c]cncc1 + fluorine atom ([F]) | 5.301 |
| C-H | COc1[c]cncc1F + hydrogen atom ([H]) | 4.898 |
| C-H | COc1ccn[c]c1F + hydrogen atom ([H]) | 4.706 |
| C-H | COc1c[c]ncc1F + hydrogen atom ([H]) | 4.678 |
| C-O | methoxy radical (C[O]) + Fc1[c]ccnc1 | 4.440 |
| C-H | [CH2]Oc1ccncc1F + hydrogen atom ([H]) | 4.284 |
| C-O | methyl radical ([CH3]) + [O]c1ccncc1F | 3.036 |

COc1ccncc1N:

| bond | radicals formed | enthalpy of homolysis (eV) |
| --- | --- | --- |
| C-H | COc1[c]cncc1N + hydrogen atom ([H]) | 4.892 |
| C-H | COc1c[c]ncc1N + hydrogen atom ([H]) | 4.673 |
| C-H | COc1ccn[c]c1N + hydrogen atom ([H]) | 4.645 |
| C-N | COc1[c]cncc1 + amino radical ([NH2]) | 4.515 |
| C-O | methoxy radical (C[O]) + Nc1[c]ccnc1 | 4.485 |
| C-H | [CH2]Oc1ccncc1N + hydrogen atom ([H]) | 4.264 |
| N-H | COc1ccncc1[NH] + hydrogen atom ([H]) | 3.895 |
| C-O | methyl radical ([CH3]) + Nc1cnccc1[O] | 2.566 |

COc1ccncc1N(C)C:

| bond | radicals formed | enthalpy of homolysis (eV) |
| --- | --- | --- |
| C-H | COc1[c]cncc1N(C)C + hydrogen atom ([H]) | 4.866 |
| C-H | COc1c[c]ncc1N(C)C + hydrogen atom ([H]) | 4.656 |
| C-H | COc1ccn[c]c1N(C)C + hydrogen atom ([H]) | 4.595 |
| C-O | methoxy radical (C[O]) + CN(C)c1[c]ccnc1 | 4.308 |
| C-H | [CH2]Oc1ccncc1N(C)C + hydrogen atom ([H]) | 4.260 |
| C-N | COc1[c]cncc1 + C[N]C | 4.001 |
| C-H | [CH2]N(C)c1cnccc1OC + hydrogen atom ([H]) | 3.971 |
| C-N | C[N]c1cnccc1OC + methyl radical ([CH3]) | 3.023 |
| C-O | methyl radical ([CH3]) + CN(C)c1cnccc1[O] | 2.537 |

COc1ccncc1OC:

| bond | radicals formed | enthalpy of homolysis (eV) |
| --- | --- | --- |
| C-H | COc1[c]cncc1OC + hydrogen atom ([H]) | 4.887 |
| C-H | COc1c[c]ncc1OC + hydrogen atom ([H]) | 4.661 |
| C-H | COc1[c]nccc1OC + hydrogen atom ([H]) | 4.599 |
| C-O | methoxy radical (C[O]) + COc1[c]ccnc1 | 4.332 |
| C-O | COc1[c]cncc1 + methoxy radical (C[O]) | 4.262 |
| C-H | [CH2]Oc1ccncc1OC + hydrogen atom ([H]) | 4.261 |
| C-H | [CH2]Oc1cnccc1OC + hydrogen atom ([H]) | 4.241 |
| C-O | methyl radical ([CH3]) + COc1cnccc1[O] | 2.803 |
| C-O | COc1ccncc1[O] + methyl radical ([CH3]) | 2.676 |